Electron affinities of radicals, calculated (isolated molecules, 298.15 K, ±0.02 eV)

radical,anion,electron affinity (eV)
CC(=O)[C]1C=CCCC1C1CC1,CC(=O)[C-]1C=CCCC1C1CC1,1.674
CC(=O)C1C=CCCC1[CH]C#N,CC(=O)C1C=CCCC1[CH-]C#N,1.749
CC(=O)[C]1C=CCCC1C=O,CC(=O)[C-]1C=CCCC1C=O,1.995
[CH2]C(=O)C1C=CCCC1C1CC1,[CH2-]C(=O)C1C=CCCC1C1CC1,2.060
CC(=O)[C]1C=CCCC1CC#N,CC(=O)[C-]1C=CCCC1CC#N,2.116
CC(=O)C1C=CCC[C]1C=O,CC(=O)C1C=CCC[C-]1C=O,2.176
[CH2]C(=O)C1C=CCCC1C=O,[CH2-]C(=O)C1C=CCCC1C=O,2.282
[CH2]C(=O)C1C=CCCC1CC#N,[CH2-]C(=O)C1C=CCCC1CC#N,2.371